Conformers, calculated (isolated molecules, atoms numbered as in the SMILES, hydrogens last, ±0.1 kcal/mol):

CN[C@]1(C(F)F)CCCS1

{"conformer": "1", "shape": "C1-N2-C3-C4 177°; N2-C3-C4-F5 60°", "delta_e_kcal_per_mol": 0.00}
{"conformer": "2", "shape": "C1-N2-C3-C4 -176°; N2-C3-C4-F5 -63°", "delta_e_kcal_per_mol": 0.75}
{"conformer": "3", "shape": "C1-N2-C3-C4 -65°; N2-C3-C4-F5 65°", "delta_e_kcal_per_mol": 1.16}
{"conformer": "4", "shape": "C1-N2-C3-C4 -178°; N2-C3-C4-F5 -174°", "delta_e_kcal_per_mol": 1.34}
{"conformer": "5", "shape": "C1-N2-C3-C4 -60°; N2-C3-C4-F5 -169°", "delta_e_kcal_per_mol": 1.49}

CSC#COc1nc(Cl)nc(C#N)n1

{"conformer": "1", "shape": "C4-O5-C6-N7 2°", "delta_e_kcal_per_mol": 0.00}
{"conformer": "2", "shape": "C4-O5-C6-N7 0°", "delta_e_kcal_per_mol": 0.01}
{"conformer": "3", "shape": "C4-O5-C6-N7 -179°", "delta_e_kcal_per_mol": 0.07}
{"conformer": "4", "shape": "C4-O5-C6-N7 -180°", "delta_e_kcal_per_mol": 0.64}

C=C[C@H](CCl)C[C@H](C=C)C(C)=O

{"conformer": "1", "shape": "C1-C2-C3-C4 -116°; C2-C3-C4-Cl5 173°; C2-C3-C6-C7 -66°; C3-C6-C7-C8 -66°; C6-C7-C8-C9 124°", "delta_e_kcal_per_mol": 0.00}
{"conformer": "2", "shape": "C1-C2-C3-C4 -120°; C2-C3-C4-Cl5 63°; C2-C3-C6-C7 -63°; C3-C6-C7-C8 -66°; C6-C7-C8-C9 124°", "delta_e_kcal_per_mol": 0.19}
{"conformer": "3", "shape": "C1-C2-C3-C4 -117°; C2-C3-C4-Cl5 172°; C2-C3-C6-C7 -69°; C3-C6-C7-C8 -71°; C6-C7-C8-C9 -15°", "delta_e_kcal_per_mol": 1.05}
{"conformer": "4", "shape": "C1-C2-C3-C4 -118°; C2-C3-C4-Cl5 -68°; C2-C3-C6-C7 178°; C3-C6-C7-C8 179°; C6-C7-C8-C9 -2°", "delta_e_kcal_per_mol": 1.13}
{"conformer": "5", "shape": "C1-C2-C3-C4 -115°; C2-C3-C4-Cl5 174°; C2-C3-C6-C7 -66°; C3-C6-C7-C8 -70°; C6-C7-C8-C9 -14°", "delta_e_kcal_per_mol": 1.28}

C=C[C@H](CCl)C[C@@H](C=C)C(C)=O

{"conformer": "1", "shape": "C1-C2-C3-C4 -117°; C2-C3-C4-Cl5 -63°; C2-C3-C6-C7 -59°; C3-C6-C7-C8 179°; C6-C7-C8-C9 -125°", "delta_e_kcal_per_mol": 0.00}
{"conformer": "2", "shape": "C1-C2-C3-C4 -121°; C2-C3-C4-Cl5 63°; C2-C3-C6-C7 -58°; C3-C6-C7-C8 179°; C6-C7-C8-C9 -124°", "delta_e_kcal_per_mol": 0.49}
{"conformer": "3", "shape": "C1-C2-C3-C4 -120°; C2-C3-C4-Cl5 -69°; C2-C3-C6-C7 178°; C3-C6-C7-C8 61°; C6-C7-C8-C9 -118°", "delta_e_kcal_per_mol": 1.05}
{"conformer": "4", "shape": "C1-C2-C3-C4 3°; C2-C3-C4-Cl5 -74°; C2-C3-C6-C7 -178°; C3-C6-C7-C8 57°; C6-C7-C8-C9 -127°", "delta_e_kcal_per_mol": 1.63}
{"conformer": "5", "shape": "C1-C2-C3-C4 -124°; C2-C3-C4-Cl5 -65°; C2-C3-C6-C7 -67°; C3-C6-C7-C8 177°; C6-C7-C8-C9 5°", "delta_e_kcal_per_mol": 2.08}

O=C(Nc1ccccc1)c1nncn1/C=N\O

{"conformer": "1", "shape": "O1-C2-N3-C4 0°; C2-N3-C4-C5 0°; O1-C2-C10-N11 -180°; C13-N14-C15-N16 0°; C15-N16-O17-H26 -180°; hydrogen bond N3-H···N11 2.16 Å", "delta_e_kcal_per_mol": 0.00}
{"conformer": "2", "shape": "O1-C2-N3-C4 0°; C2-N3-C4-C5 1°; O1-C2-C10-N11 -167°; C13-N14-C15-N16 -108°; C15-N16-O17-H26 -177°", "delta_e_kcal_per_mol": 4.73}

CN(C[C@H](O)P(C)C)Cn1cc(O)cn1

{"conformer": "1", "shape": "C1-N2-C3-C4 -77°; N2-C3-C4-O5 -49°; C3-C4-O5-H22 33°; C3-C4-P6-C7 72°; C1-N2-C9-N10 -64°; hydrogen bond O5-H···N2 2.13 Å", "delta_e_kcal_per_mol": 0.00}
{"conformer": "2", "shape": "C1-N2-C3-C4 -73°; N2-C3-C4-O5 -47°; C3-C4-O5-H22 29°; C3-C4-P6-C7 75°; C1-N2-C9-N10 -64°; hydrogen bond O5-H···N2 2.11 Å", "delta_e_kcal_per_mol": 0.30}
{"conformer": "3", "shape": "C1-N2-C3-C4 -73°; N2-C3-C4-O5 -49°; C3-C4-O5-H22 30°; C3-C4-P6-C7 -176°; C1-N2-C9-N10 -63°; hydrogen bond O5-H···N2 2.14 Å", "delta_e_kcal_per_mol": 0.76}
{"conformer": "4", "shape": "C1-N2-C3-C4 -74°; N2-C3-C4-O5 -81°; C3-C4-O5-H22 87°; C3-C4-P6-C7 72°; C1-N2-C9-N10 45°; hydrogen bond O5-H···N15 1.82 Å", "delta_e_kcal_per_mol": 0.96}
{"conformer": "5", "shape": "C1-N2-C3-C4 -73°; N2-C3-C4-O5 -47°; C3-C4-O5-H22 30°; C3-C4-P6-C7 76°; C1-N2-C9-N10 65°; hydrogen bond O5-H···N2 2.10 Å", "delta_e_kcal_per_mol": 1.30}